# Conformers of CC(=O)[C@@H]1CCC(=O)[C@H](Cl)C1, computed (gas phase, atoms numbered as in the SMILES, hydrogens last, machine-learned potential, ±0.1 kcal/mol)

conformer: shape; ΔE (kcal/mol)
- 1: C1-C2-C4-C5 180°; 0.00
- 2: C1-C2-C4-C5 -163°; 1.12
- 3: C1-C2-C4-C5 -85°; 1.15
- 4: C1-C2-C4-C5 45°; 1.85
- 5: C1-C2-C4-C5 -12°; 2.58